# Conformers of CC(=O)NNCC(=O)O, calculated (gas phase, atoms numbered as in the SMILES, hydrogens last, machine-learned potential, ±0.1 kcal/mol)

{"conformer": "1", "shape": "C1-C2-N4-N5 -178°; C2-N4-N5-C6 78°; N4-N5-C6-C7 71°; N5-C6-C7-O8 -11°; C6-C7-O9-H17 178°", "relative_energy_kcal_per_mol": 0.00}
{"conformer": "2", "shape": "C1-C2-N4-N5 173°; C2-N4-N5-C6 99°; N4-N5-C6-C7 71°; N5-C6-C7-O8 -9°; C6-C7-O9-H17 178°", "relative_energy_kcal_per_mol": 0.02}
{"conformer": "3", "shape": "C1-C2-N4-N5 173°; C2-N4-N5-C6 80°; N4-N5-C6-C7 -163°; N5-C6-C7-O8 18°; C6-C7-O9-H17 -177°", "relative_energy_kcal_per_mol": 0.99}
{"conformer": "4", "shape": "C1-C2-N4-N5 176°; C2-N4-N5-C6 74°; N4-N5-C6-C7 -120°; N5-C6-C7-O8 -133°; C6-C7-O9-H17 8°; hydrogen bond O9-H···O3 1.71 Å", "relative_energy_kcal_per_mol": 1.46}
{"conformer": "5", "shape": "C1-C2-N4-N5 -173°; C2-N4-N5-C6 -83°; N4-N5-C6-C7 174°; N5-C6-C7-O8 148°; C6-C7-O9-H17 -178°", "relative_energy_kcal_per_mol": 2.12}